# Computed tautomeric equilibria (isolated molecules, 298.15 K, ±2 kJ/mol)

{"tautomer_a": "CC(C)C1CC(S(C)(=O)=O)CCC1=O", "tautomer_b": "CC(C)C1CC(S(C)(=O)=O)CC=C1O", "delta_h_a_to_b_kj_per_mol": 37, "delta_g_a_to_b_kj_per_mol": 37, "b_at_equilibrium": "<1"}
{"tautomer_a": "CC(C)C1CC(S(C)(=O)=O)CCC1=O", "tautomer_b": "CC(C)C1=C(O)CCC(S(C)(=O)=O)C1", "delta_h_a_to_b_kj_per_mol": 33, "delta_g_a_to_b_kj_per_mol": 32, "b_at_equilibrium": "<1"}
{"tautomer_a": "CC(C)C1CCC(=O)C(C#N)C1", "tautomer_b": "CC(C)C1CCC(O)=C(C#N)C1", "delta_h_a_to_b_kj_per_mol": 5, "delta_g_a_to_b_kj_per_mol": 5, "b_at_equilibrium": 10}
{"tautomer_a": "CC(C)C1CCC(=O)C(C#N)C1", "tautomer_b": "CC(C)C1CC=C(O)C(C#N)C1", "delta_h_a_to_b_kj_per_mol": 36, "delta_g_a_to_b_kj_per_mol": 36, "b_at_equilibrium": "<1"}
{"tautomer_a": "CC(C)C1CCC(=O)C(C(=O)O)C1", "tautomer_b": "CC(C)C1CCC(O)=C(C(=O)O)C1", "delta_h_a_to_b_kj_per_mol": -14, "delta_g_a_to_b_kj_per_mol": -13, "b_at_equilibrium": ">99"}
{"tautomer_a": "CC(C)C1CCC(=O)C(C(=O)O)C1", "tautomer_b": "CC(C)C1CC=C(O)C(=C(O)O)C1", "delta_h_a_to_b_kj_per_mol": 107, "delta_g_a_to_b_kj_per_mol": 105, "b_at_equilibrium": "<1"}
{"tautomer_a": "CC(C)C1CCC(=O)C(C(=O)O)C1", "tautomer_b": "CC(C)C1CC=C(O)C(C(=O)O)C1", "delta_h_a_to_b_kj_per_mol": 37, "delta_g_a_to_b_kj_per_mol": 38, "b_at_equilibrium": "<1"}
{"tautomer_a": "CC(C)C1CCC(=O)C(C(C)(C)C)C1", "tautomer_b": "CC(C)C1CC=C(O)C(C(C)(C)C)C1", "delta_h_a_to_b_kj_per_mol": 46, "delta_g_a_to_b_kj_per_mol": 47, "b_at_equilibrium": "<1"}
{"tautomer_a": "CC(C)C1CCC(=O)C(C(C)(C)C)C1", "tautomer_b": "CC(C)C1CCC(O)=C(C(C)(C)C)C1", "delta_h_a_to_b_kj_per_mol": 48, "delta_g_a_to_b_kj_per_mol": 47, "b_at_equilibrium": "<1"}
{"tautomer_a": "CC(C)C1CCC(=O)C(C(C)C)C1", "tautomer_b": "CC(C)C1=C(O)CCC(C(C)C)C1", "delta_h_a_to_b_kj_per_mol": 37, "delta_g_a_to_b_kj_per_mol": 36, "b_at_equilibrium": "<1"}
{"tautomer_a": "CC(C)C1CCC(=O)C(C(C)C)C1", "tautomer_b": "CC(C)C1CC=C(O)C(C(C)C)C1", "delta_h_a_to_b_kj_per_mol": 41, "delta_g_a_to_b_kj_per_mol": 41, "b_at_equilibrium": "<1"}
{"tautomer_a": "CC(C)C1CCC(=O)C(C(N)=O)C1", "tautomer_b": "CC(C)C1CCC(=O)C(C(=N)O)C1", "delta_h_a_to_b_kj_per_mol": 53, "delta_g_a_to_b_kj_per_mol": 55, "b_at_equilibrium": "<1"}
{"tautomer_a": "CC(C)C1CCC(=O)C(C(N)=O)C1", "tautomer_b": "CC(C)C1CCC(O)=C(C(N)=O)C1", "delta_h_a_to_b_kj_per_mol": -7, "delta_g_a_to_b_kj_per_mol": -6, "b_at_equilibrium": 92}
{"tautomer_a": "CC(C)C1CCC(=O)C(C(N)=O)C1", "tautomer_b": "CC(C)C1CCC(=O)C(=C(N)O)C1", "delta_h_a_to_b_kj_per_mol": 14, "delta_g_a_to_b_kj_per_mol": 16, "b_at_equilibrium": "<1"}
{"tautomer_a": "CC(C)C1CCC(=O)C(C(N)=O)C1", "tautomer_b": "CC(C)C1CC=C(O)C(=C(N)O)C1", "delta_h_a_to_b_kj_per_mol": 109, "delta_g_a_to_b_kj_per_mol": 109, "b_at_equilibrium": "<1"}